Calculated enthalpies of isomers (gas phase, 298.15 K, from a machine-learned potential, ±0.9 kJ/mol)

C11H10F3N3O6

{"isomer": "C[C@](/C=N/O)(Oc1nc(C(=O)O)c(C=O)cc1N)OC(F)(F)F", "relative_enthalpy_kj_per_mol": 0}
{"isomer": "C[C@](/C=N\\O)(Oc1nc(C(=O)O)c(C=O)cc1N)OC(F)(F)F", "relative_enthalpy_kj_per_mol": 4}

C5H13NO2

{"isomer": "C[C@H](O)[C@H](O)N(C)C", "relative_enthalpy_kj_per_mol": 0}
{"isomer": "C[C@H](O)[C@@H](O)N(C)C", "relative_enthalpy_kj_per_mol": 1}

C12H21N

{"isomer": "C1CC[C@]23CCC[C@H]2NCC[C@H]3C1", "relative_enthalpy_kj_per_mol": 0}
{"isomer": "C1CC[C@]23CCC[C@H]2NCC[C@@H]3C1", "relative_enthalpy_kj_per_mol": 7}
{"isomer": "C1CC[C@]23CCC[C@@H]2NCC[C@@H]3C1", "relative_enthalpy_kj_per_mol": 12}
{"isomer": "C1CC[C@]23CCC[C@@H]2NCC[C@H]3C1", "relative_enthalpy_kj_per_mol": 83}

C6H11NO4S

{"isomer": "COC(=O)C/N=C/CS(C)(=O)=O", "relative_enthalpy_kj_per_mol": 0}
{"isomer": "COC(=O)C/N=C\\CS(C)(=O)=O", "relative_enthalpy_kj_per_mol": 16}